Computed acidities of CC(=O)c1ccc(N(C)C)s1 (isolated molecules, 298.15 K, ±2 kJ/mol)

ion formed: atom | deprotonation enthalpy (kJ/mol)
[CH2-]C(=O)c1ccc(N(C)C)s1: C | 1528